**Conformers, computed (isolated molecules, atoms numbered as in the SMILES, hydrogens last, machine-learned potential, ±0.1 kcal/mol)**

**CC(C)(C)n1c(F)cnc1OC(=O)n1ncnn1**

| conformer | shape | energy above the lowest (kcal/mol) |
| --- | --- | --- |
| 1 | C1-C2-N5-C6 180°; N9-C10-O11-C12 -88°; C10-O11-C12-O13 -5°; O11-C12-N14-N15 -178° | 0.00 |
| 2 | C1-C2-N5-C6 179°; N9-C10-O11-C12 -87°; C10-O11-C12-O13 -6°; O11-C12-N14-N15 1° | 0.27 |
| 3 | C1-C2-N5-C6 3°; N9-C10-O11-C12 -72°; C10-O11-C12-O13 -3°; O11-C12-N14-N15 -176° | 0.76 |
| 4 | C1-C2-N5-C6 -122°; N9-C10-O11-C12 73°; C10-O11-C12-O13 5°; O11-C12-N14-N15 -4° | 1.11 |

**CC(C)(C)n1cc(C(=O)n2cnnn2)nn1**

| conformer | shape | energy above the lowest (kcal/mol) |
| --- | --- | --- |
| 1 | C1-C2-N5-C6 -120°; C6-C7-C8-O9 -177°; C7-C8-N10-C11 -179° | 0.00 |
| 2 | C1-C2-N5-C6 0°; C6-C7-C8-O9 0°; C7-C8-N10-C11 0° | 1.16 |
| 3 | C1-C2-N5-C6 -164°; C6-C7-C8-O9 0°; C7-C8-N10-C11 -1° | 1.94 |
| 4 | C1-C2-N5-C6 0°; C6-C7-C8-O9 0°; C7-C8-N10-C11 -180° | 3.39 |
| 5 | C1-C2-N5-C6 -116°; C6-C7-C8-O9 -151°; C7-C8-N10-C11 34° | 7.19 |

**CC(C)(C)n1cc(C=O)cn1**

| conformer | shape | energy above the lowest (kcal/mol) |
| --- | --- | --- |
| 1 | C1-C2-N5-C6 0°; C6-C7-C8-O9 -180° | 0.00 |
| 2 | C1-C2-N5-C6 -60°; C6-C7-C8-O9 -180° | 1.52 |